Enthalpies of homolysis (calculated, isolated molecules, 298.15 K, machine-learned potential, ±0.6 kcal/mol):

C#CCNC(=O)NCc1ccccc1:

bond: radicals formed; enthalpy of homolysis (kcal/mol)
C-N: C#C[CH2] + [NH]C(=O)NCc1ccccc1; 77.2
C-N: C#CCNC([NH])=O + benzyl radical ([CH2]c1ccccc1); 78.8
C-H: C#C[CH]NC(=O)NCc1ccccc1 + hydrogen atom ([H]); 81.9
C-H: C#CCNC(=O)N[CH]c1ccccc1 + hydrogen atom ([H]); 82.8
C-N: C#CC[NH] + O=[C]NCc1ccccc1; 94.1
C-N: C#CCN[C]=O + [NH]Cc1ccccc1; 94.8
C-C: C#CCNC(=O)N[CH2] + phenyl radical ([c]1ccccc1); 96.4
N-H: C#CC[N]C(=O)NCc1ccccc1 + hydrogen atom ([H]); 102.1
N-H: C#CCNC(=O)[N]Cc1ccccc1 + hydrogen atom ([H]); 102.2
C-H: C#CCNC(=O)NCc1[c]cccc1 + hydrogen atom ([H]); 112.3
C-H: C#CCNC(=O)NCc1c[c]ccc1 + hydrogen atom ([H]); 112.5
C-H: C#CCNC(=O)NCc1cc[c]cc1 + hydrogen atom ([H]); 112.8
C-C: [C]#C + [CH2]NC(=O)NCc1ccccc1; 116.9
C-H: [C]#CCNC(=O)NCc1ccccc1 + hydrogen atom ([H]); 133.0

CCCC(=O)c1cccc(OC(C)=O)c1:

C-O: CCCC(=O)c1cccc([O])c1 + acetyl radical (C[C]=O); 76.6
C-C: ethyl radical ([CH2]C) + [CH2]C(=O)c1cccc(OC(C)=O)c1; 83.6
C-C: [CH2]CC + CC(=O)Oc1cccc([C]=O)c1; 84.7
C-C: methyl radical ([CH3]) + [CH2]CC(=O)c1cccc(OC(C)=O)c1; 89.9
C-H: CC[CH]C(=O)c1cccc(OC(C)=O)c1 + hydrogen atom ([H]); 92.1
C-C: CCCC(=O)c1cccc(O[C]=O)c1 + methyl radical ([CH3]); 93.5
C-C: CCC[C]=O + CC(=O)Oc1c[c]ccc1; 98.0
C-H: C[CH]CC(=O)c1cccc(OC(C)=O)c1 + hydrogen atom ([H]); 98.5
C-H: [CH2]C(=O)Oc1cccc(C(=O)CCC)c1 + hydrogen atom ([H]); 99.0
C-O: CCCC(=O)c1c[c]ccc1 + CC([O])=O; 99.9
C-H: [CH2]CCC(=O)c1cccc(OC(C)=O)c1 + hydrogen atom ([H]); 101.4
C-H: CCCC(=O)c1[c]c(OC(C)=O)ccc1 + hydrogen atom ([H]); 112.2
C-H: CCCC(=O)c1[c]ccc(OC(C)=O)c1 + hydrogen atom ([H]); 112.5
C-H: CCCC(=O)c1c[c]cc(OC(C)=O)c1 + hydrogen atom ([H]); 112.9
C-H: CCCC(=O)c1cc[c]c(OC(C)=O)c1 + hydrogen atom ([H]); 113.8

CCNc1ccccc1:

C-N: ethyl radical ([CH2]C) + [NH]c1ccccc1; 72.8
C-C: methyl radical ([CH3]) + [CH2]Nc1ccccc1; 81.2
N-H: CC[N]c1ccccc1 + hydrogen atom ([H]); 88.3
C-H: C[CH]Nc1ccccc1 + hydrogen atom ([H]); 90.8
C-N: CC[NH] + phenyl radical ([c]1ccccc1); 100.2
C-H: [CH2]CNc1ccccc1 + hydrogen atom ([H]); 102.0
C-H: CCNc1c[c]ccc1 + hydrogen atom ([H]); 112.2
C-H: CCNc1[c]cccc1 + hydrogen atom ([H]); 112.6
C-H: CCNc1cc[c]cc1 + hydrogen atom ([H]); 113.7

CCCOC(=O)Cc1ccc(C)cc1:

C-C: CCCO[C]=O + [CH2]c1ccc(C)cc1; 80.9
C-H: CCCOC(=O)[CH]c1ccc(C)cc1 + hydrogen atom ([H]); 84.6
C-H: [CH2]c1ccc(CC(=O)OCCC)cc1 + hydrogen atom ([H]); 89.4
C-C: ethyl radical ([CH2]C) + [CH2]OC(=O)Cc1ccc(C)cc1; 90.1
C-O: [CH2]CC + Cc1ccc(CC([O])=O)cc1; 90.2
C-C: methyl radical ([CH3]) + [CH2]COC(=O)Cc1ccc(C)cc1; 91.5
C-H: CC[CH]OC(=O)Cc1ccc(C)cc1 + hydrogen atom ([H]); 98.6
C-H: C[CH]COC(=O)Cc1ccc(C)cc1 + hydrogen atom ([H]); 99.1
C-C: [CH2]C(=O)OCCC + Cc1cc[c]cc1; 99.6
C-O: CCC[O] + Cc1ccc(C[C]=O)cc1; 100.6
C-H: [CH2]CCOC(=O)Cc1ccc(C)cc1 + hydrogen atom ([H]); 102.1
C-C: CCCOC(=O)Cc1cc[c]cc1 + methyl radical ([CH3]); 103.4
C-H: CCCOC(=O)Cc1c[c]c(C)cc1 + hydrogen atom ([H]); 112.5
C-H: CCCOC(=O)Cc1[c]cc(C)cc1 + hydrogen atom ([H]); 112.9

C=Cc1cnccc1C(C)C:

C-C: C=Cc1cnccc1[CH]C + methyl radical ([CH3]); 76.2
C-H: C=Cc1cnccc1[C](C)C + hydrogen atom ([H]); 88.6
C-C: C=Cc1[c]ccnc1 + isopropyl radical (C[CH]C); 98.5
C-H: [CH2]C(C)c1ccncc1C=C + hydrogen atom ([H]); 101.5
C-H: C=[C]c1cnccc1C(C)C + hydrogen atom ([H]); 101.6
C-H: C=Cc1[c]nccc1C(C)C + hydrogen atom ([H]); 106.3
C-H: C=Cc1cn[c]cc1C(C)C + hydrogen atom ([H]); 107.5
C-H: [CH]=Cc1cnccc1C(C)C + hydrogen atom ([H]); 111.5
C-H: C=Cc1cnc[c]c1C(C)C + hydrogen atom ([H]); 111.6
C-C: vinyl radical ([CH]=C) + CC(C)c1[c]cncc1; 114.3

CC(C)(C)C(CC=O)CC(=O)O:

C-C: CC(C)(C)[CH]CC(=O)O + [CH2]C=O; 79.4
C-C: tert-butyl radical (C[C](C)C) + O=CC[CH]CC(=O)O; 82.6
C-C: CC(C)(C)[CH]CC=O + [CH2]C(=O)O; 82.7
C-C: [CH2]C(CC(=O)O)C(C)(C)C + formyl radical ([CH]=O); 82.8
C-C: methyl radical ([CH3]) + C[C](C)C(CC=O)CC(=O)O; 84.9
C-H: CC(C)(C)C(C[C]=O)CC(=O)O + hydrogen atom ([H]); 89.9
C-H: CC(C)(C)C([CH]C=O)CC(=O)O + hydrogen atom ([H]); 90.6
C-C: [CH2]C(CC=O)C(C)(C)C + O=[C]O; 92.5
C-H: CC(C)(C)C([CH]C(=O)O)CC=O + hydrogen atom ([H]); 92.9
C-H: CC(C)(C)[C](CC=O)CC(=O)O + hydrogen atom ([H]); 96.3
C-H: [CH2]C(C)(C)C(CC=O)CC(=O)O + hydrogen atom ([H]); 101.3
O-H: CC(C)(C)C(CC=O)CC([O])=O + hydrogen atom ([H]); 109.0
C-O: CC(C)(C)C(C[C]=O)CC=O + hydroxyl radical ([OH]); 109.6

O=CCC(COC(F)(F)F)c1ccccc1:

C-C: [CH2]C=O + FC(F)(F)OC[CH]c1ccccc1; 71.9
C-C: O=CC[CH]c1ccccc1 + [CH2]OC(F)(F)F; 78.7
C-C: formyl radical ([CH]=O) + [CH2]C(COC(F)(F)F)c1ccccc1; 83.7
C-H: O=CC[C](COC(F)(F)F)c1ccccc1 + hydrogen atom ([H]); 89.6
C-H: O=[C]CC(COC(F)(F)F)c1ccccc1 + hydrogen atom ([H]); 89.8
C-H: O=C[CH]C(COC(F)(F)F)c1ccccc1 + hydrogen atom ([H]); 92.4
C-O: [CH2]C(CC=O)c1ccccc1 + [O]C(F)(F)F; 99.6
C-H: O=CCC([CH]OC(F)(F)F)c1ccccc1 + hydrogen atom ([H]); 100.0
C-C: O=CC[CH]COC(F)(F)F + phenyl radical ([c]1ccccc1); 102.2
C-O: [O]CC(CC=O)c1ccccc1 + F[C](F)F; 104.0
C-H: O=CCC(COC(F)(F)F)c1[c]cccc1 + hydrogen atom ([H]); 112.5
C-H: O=CCC(COC(F)(F)F)c1c[c]ccc1 + hydrogen atom ([H]); 112.7
C-H: O=CCC(COC(F)(F)F)c1cc[c]cc1 + hydrogen atom ([H]); 113.0
C-F: O=CCC(CO[C](F)F)c1ccccc1 + fluorine atom ([F]); 128.2